## Conformers, computed (isolated molecules, atoms numbered as in the SMILES, hydrogens last, ±0.4 kJ/mol)

### NC(=O)[C@@H]1CCC[C@H](/C=N/c2ccccc2)C1

conformer: shape | energy above the lowest (kJ/mol)
1: H18-N1-C2-O3 180°; N1-C2-C4-C5 -116°; C7-C8-C9-N10 118°; C9-N10-C11-C12 -47°; C2 on C4 equatorial; C9 on C8 equatorial | 0.0
2: H18-N1-C2-O3 179°; N1-C2-C4-C5 -118°; C7-C8-C9-N10 122°; C9-N10-C11-C12 47°; C2 on C4 equatorial; C9 on C8 equatorial | 0.3
3: H18-N1-C2-O3 -179°; N1-C2-C4-C5 123°; C7-C8-C9-N10 -118°; C9-N10-C11-C12 48°; C2 on C4 equatorial; C9 on C8 equatorial | 1.4
4: H18-N1-C2-O3 172°; N1-C2-C4-C5 -140°; C7-C8-C9-N10 -125°; C9-N10-C11-C12 135°; C2 on C4 equatorial; C9 on C8 equatorial | 1.5

### NC(=O)[C@@H]1CCC[C@@](CC(=O)C2CC2)(B(O)O)C1

1: H19-N1-C2-O3 -179°; N1-C2-C4-C5 -114°; C7-C8-C9-C10 74°; C8-C9-C10-O11 19°; C9-C10-C12-C13 -147°; C2 on C4 equatorial; C9 on C8 equatorial; B15 on C8 axial | 0.0
2: H19-N1-C2-O3 -171°; N1-C2-C4-C5 110°; C7-C8-C9-C10 75°; C8-C9-C10-O11 17°; C9-C10-C12-C13 -148°; C2 on C4 equatorial; C9 on C8 equatorial; B15 on C8 axial | 3.8
3: H19-N1-C2-O3 8°; N1-C2-C4-C5 -139°; C7-C8-C9-C10 -64°; C8-C9-C10-O11 67°; C9-C10-C12-C13 -43°; C2 on C4 equatorial; C9 on C8 equatorial; B15 on C8 axial | 10.9
4: H19-N1-C2-O3 168°; N1-C2-C4-C5 59°; C7-C8-C9-C10 72°; C8-C9-C10-O11 27°; C9-C10-C12-C13 45°; C2 on C4 equatorial; C9 on C8 equatorial; B15 on C8 axial | 11.5
5: H19-N1-C2-O3 13°; N1-C2-C4-C5 -157°; C7-C8-C9-C10 -65°; C8-C9-C10-O11 -91°; C9-C10-C12-C13 -144°; C2 on C4 equatorial; C9 on C8 equatorial; B15 on C8 axial | 13.8

### NC(=O)[C@@H]1CCC[C@@H](CO)S1

1: H12-N1-C2-O3 2°; N1-C2-C4-C5 153°; C7-C8-C9-O10 -173°; C8-C9-O10-H24 -63°; C2 on C4 axial; C9 on C8 equatorial | 0.0
2: H12-N1-C2-O3 174°; N1-C2-C4-C5 153°; C7-C8-C9-O10 -174°; C8-C9-O10-H24 -175°; C2 on C4 axial; C9 on C8 equatorial | 3.9
3: H12-N1-C2-O3 1°; N1-C2-C4-C5 153°; C7-C8-C9-O10 -65°; C8-C9-O10-H24 178°; C2 on C4 axial; C9 on C8 equatorial | 4.2
4: H12-N1-C2-O3 9°; N1-C2-C4-C5 175°; C7-C8-C9-O10 -175°; C8-C9-O10-H24 -51°; C2 on C4 equatorial; C9 on C8 axial | 6.2
5: H12-N1-C2-O3 -4°; N1-C2-C4-C5 85°; C7-C8-C9-O10 -55°; C8-C9-O10-H24 -176°; C2 on C4 equatorial; C9 on C8 axial | 11.9

### NC(=O)[C@@H]1CCC[C@H](CO)S1

1: H12-N1-C2-O3 7°; N1-C2-C4-C5 175°; C7-C8-C9-O10 172°; C8-C9-O10-H24 57°; C2 on C4 equatorial; C9 on C8 equatorial | 0.0
2: H12-N1-C2-O3 169°; N1-C2-C4-C5 174°; C7-C8-C9-O10 64°; C8-C9-O10-H24 -77°; C2 on C4 equatorial; C9 on C8 equatorial | 3.7
3: H12-N1-C2-O3 168°; N1-C2-C4-C5 174°; C7-C8-C9-O10 62°; C8-C9-O10-H24 74°; C2 on C4 equatorial; C9 on C8 equatorial | 3.8
4: H12-N1-C2-O3 -3°; N1-C2-C4-C5 86°; C7-C8-C9-O10 64°; C8-C9-O10-H24 178°; C2 on C4 equatorial; C9 on C8 equatorial | 4.3
5: H12-N1-C2-O3 169°; N1-C2-C4-C5 174°; C7-C8-C9-O10 175°; C8-C9-O10-H24 173°; C2 on C4 equatorial; C9 on C8 equatorial | 5.5

### NC(=O)[C@@H]1CCC[C@](Cl)(C(N)=O)C[C@H]1C(=O)Cc1nncnc1Br

1: H25-N1-C2-O3 164°; N1-C2-C4-C5 -85°; C7-C8-C10-N11 143°; C8-C10-N11-H34 159°; C13-C14-C15-O16 70° | 0.0
2: H25-N1-C2-O3 7°; N1-C2-C4-C5 -96°; C7-C8-C10-N11 86°; C8-C10-N11-H34 -179°; C13-C14-C15-O16 96° | 12.3
3: H25-N1-C2-O3 7°; N1-C2-C4-C5 -144°; C7-C8-C10-N11 81°; C8-C10-N11-H34 16°; C13-C14-C15-O16 132°; hydrogen bond N1-H···O16 2.15 Å | 17.1
4: H25-N1-C2-O3 167°; N1-C2-C4-C5 -143°; C7-C8-C10-N11 80°; C8-C10-N11-H34 16°; C13-C14-C15-O16 134°; hydrogen bond N1-H···O16 2.15 Å | 17.1
5: H25-N1-C2-O3 12°; N1-C2-C4-C5 74°; C7-C8-C10-N11 143°; C8-C10-N11-H34 158°; C13-C14-C15-O16 53° | 18.7

### NC(=O)[C@@H]1CCC[C@@H](OCNC(=O)c2ccns2)C1

1: H20-N1-C2-O3 2°; N1-C2-C4-C5 -45°; C7-C8-O9-C10 -136°; C8-O9-C10-N11 -60°; O9-C10-N11-C12 -94°; C2 on C4 axial; O9 on C8 equatorial; hydrogen bond N11-H···O3 2.30 Å | 0.0
2: H20-N1-C2-O3 175°; N1-C2-C4-C5 148°; C7-C8-O9-C10 -149°; C8-O9-C10-N11 -91°; O9-C10-N11-C12 100°; C2 on C4 axial; O9 on C8 equatorial; hydrogen bond N1-H···O13 1.98 Å | 0.7
3: H20-N1-C2-O3 175°; N1-C2-C4-C5 2°; C7-C8-O9-C10 -72°; C8-O9-C10-N11 -69°; O9-C10-N11-C12 101°; C2 on C4 equatorial; O9 on C8 axial | 12.0
4: H20-N1-C2-O3 169°; N1-C2-C4-C5 -58°; C7-C8-O9-C10 -160°; C8-O9-C10-N11 -174°; O9-C10-N11-C12 85°; C2 on C4 axial; O9 on C8 equatorial | 18.6
5: H20-N1-C2-O3 -173°; N1-C2-C4-C5 -95°; C7-C8-O9-C10 -171°; C8-O9-C10-N11 62°; O9-C10-N11-C12 84°; C2 on C4 equatorial; O9 on C8 axial | 18.6